Enthalpies of homolysis of CC(=O)NCC(F)F, computed (isolated molecules, 298.15 K, machine-learned potential, ±0.5 kcal/mol):

bond: radicals formed; enthalpy of homolysis (kcal/mol)
C-C: [CH3] (methyl radical) + O=[C]NCC(F)F; 89.6
C-N: C[C]=O (acetyl radical) + [NH]CC(F)F; 97.3
C-N: CC([NH])=O + [CH2]C(F)F; 97.6
C-C: [CH2]NC(C)=O + F[CH]F; 89.2
C-F: CC(=O)NC[CH]F + [F] (fluorine atom); 121.8
C-H: [CH2]C(=O)NCC(F)F + [H] (hydrogen atom); 98.5
N-H: CC(=O)[N]CC(F)F + [H] (hydrogen atom); 109.0
C-H: CC(=O)N[CH]C(F)F + [H] (hydrogen atom); 94.4
C-H: CC(=O)NC[C](F)F + [H] (hydrogen atom); 103.3